**Bonds broken and formed, calculated (gas phase, 298.15 K, bond dissociation enthalpies in kJ/mol, ±2 kJ/mol)**

CCc1cnc(C(=O)O)nc1 + methane (C) -> ethane (CC) + Cc1cnc(C(=O)O)nc1
Broken: C-C in CCc1cnc(C(=O)O)nc1 327, C-H in methane (C) 438
Formed: C-C in ethane (CC) 377, C-H in Cc1cnc(C(=O)O)nc1 377
ΔH = 765 - 754 = 11 kJ/mol